Bond lengths and angles (computed, isolated molecules, atoms numbered as in the SMILES, hydrogens last)

C#CCOC(=O)[C@@H]1CSC[C@@H](S(=O)(=O)Nc2cn[nH]c2)[C@@H]1C(N)=O

bond: length (Å)
C1#C2: 1.204
C2-C3: 1.455
C3-O4: 1.439
O4-C5: 1.345
C5=O6: 1.201
C5-C7: 1.518
C7-C8: 1.529
C8-S9: 1.800
S9-C10: 1.804
C10-C11: 1.528
C11-S12: 1.818
S12=O13: 1.431
S12=O14: 1.428
S12-N15: 1.641
N15-C16: 1.417
C16:C17: 1.411
C17:N18: 1.329
N18:N19: 1.344
N19:C20: 1.349
C11-C21: 1.533
C21-C22: 1.526
C22-N23: 1.360
C22=O24: 1.217
C21-C7: 1.543
C20:C16: 1.377

angle: value (degrees)
C1-C2-C3: 178.5
C2-C3-O4: 108.0
C3-O4-C5: 113.7
O4-C5-O6: 123.5
O4-C5-C7: 109.9
O6-C5-C7: 126.6
C5-C7-C8: 110.0
C5-C7-C21: 113.2
C8-C7-C21: 111.1
C7-C8-S9: 111.3
C8-S9-C10: 96.9
S9-C10-C11: 112.7
C10-C11-S12: 107.8
C10-C11-C21: 111.5

C#CCOC(=O)[C@@H]1CSC[C@@H](S(=O)(=O)Nc2cn[nH]c2)[C@H]1C(N)=O

bond: length (Å)
C1#C2: 1.204
C2-C3: 1.459
C3-O4: 1.440
O4-C5: 1.353
C5=O6: 1.201
C5-C7: 1.514
C7-C8: 1.536
C8-S9: 1.795
S9-C10: 1.800
C10-C11: 1.521
C11-S12: 1.818
S12=O13: 1.430
S12=O14: 1.426
S12-N15: 1.647
N15-C16: 1.414
C16:C17: 1.410
C17:N18: 1.329
N18:N19: 1.342
N19:C20: 1.351
C11-C21: 1.540
C21-C22: 1.531
C22-N23: 1.346
C22=O24: 1.225
C21-C7: 1.535
C20:C16: 1.378

angle: value (degrees)
C1-C2-C3: 179.4
C2-C3-O4: 111.2
C3-O4-C5: 115.1
O4-C5-O6: 123.9
O4-C5-C7: 111.1
O6-C5-C7: 125.0
C5-C7-C8: 105.3
C5-C7-C21: 109.6
C8-C7-C21: 112.3
C7-C8-S9: 112.6
C8-S9-C10: 95.5
S9-C10-C11: 113.1
C10-C11-S12: 111.0
C10-C11-C21: 113.6

C#CCOC(=O)[C@@H]1CSC[C@H](S(=O)(=O)Nc2cn[nH]c2)[C@@H]1C(N)=O

bond: length (Å)
C1#C2: 1.203
C2-C3: 1.454
C3-O4: 1.441
O4-C5: 1.336
C5=O6: 1.208
C5-C7: 1.518
C7-C8: 1.524
C8-S9: 1.804
S9-C10: 1.805
C10-C11: 1.525
C11-S12: 1.812
S12=O13: 1.426
S12=O14: 1.429
S12-N15: 1.635
N15-C16: 1.412
C16:C17: 1.410
C17:N18: 1.329
N18:N19: 1.340
N19:C20: 1.353
C11-C21: 1.535
C21-C22: 1.527
C22-N23: 1.346
C22=O24: 1.226
C21-C7: 1.546
C20:C16: 1.378

angle: value (degrees)
C1-C2-C3: 178.5
C2-C3-O4: 107.9
C3-O4-C5: 114.2
O4-C5-O6: 123.2
O4-C5-C7: 112.7
O6-C5-C7: 124.1
C5-C7-C8: 114.9
C5-C7-C21: 110.5
C8-C7-C21: 113.0
C7-C8-S9: 110.3
C8-S9-C10: 97.8
S9-C10-C11: 111.7
C10-C11-S12: 111.5
C10-C11-C21: 116.1